**Conformers of C=C[C@@H](CC)OC/C=C/C(=O)O, computed (gas phase, atoms numbered as in the SMILES, hydrogens last, ±0.4 kJ/mol)**

conformer	shape	ΔE (kJ/mol)
1	C1-C2-C3-C4 120°; C2-C3-C4-C5 -176°; C2-C3-O6-C7 72°; C3-O6-C7-C8 -178°; O6-C7-C8-C9 1°	0.0
2	C1-C2-C3-C4 120°; C2-C3-C4-C5 -64°; C2-C3-O6-C7 70°; C3-O6-C7-C8 -178°; O6-C7-C8-C9 2°	0.8
3	C1-C2-C3-C4 120°; C2-C3-C4-C5 -176°; C2-C3-O6-C7 69°; C3-O6-C7-C8 69°; O6-C7-C8-C9 -129°	3.3
4	C1-C2-C3-C4 115°; C2-C3-C4-C5 61°; C2-C3-O6-C7 70°; C3-O6-C7-C8 -176°; O6-C7-C8-C9 2°	5.1
5	C1-C2-C3-C4 -109°; C2-C3-C4-C5 -173°; C2-C3-O6-C7 81°; C3-O6-C7-C8 75°; O6-C7-C8-C9 -127°	6.2